**Geometry, calculated (gas phase, Å, at the energy minimum)**

CN(C)[C@@](N)(C#N)CBr, C5H10BrN3

19
CN(C)[C@@](N)(C#N)CBr C5H10BrN3
C -0.806 -1.337 1.056
N -0.635 -0.420 -0.066
C -0.334 -1.173 -1.279
C 0.322 0.645 0.219
N -0.056 1.491 1.328
C 1.664 0.065 0.538
N 2.668 -0.472 0.744
C 0.555 1.546 -0.999
Br -1.089 2.358 -1.615
H -1.119 -0.799 1.946
H -1.596 -2.039 0.803
H 0.106 -1.905 1.283
H 0.668 -1.623 -1.263
H -1.064 -1.974 -1.369
H -0.435 -0.539 -2.156
H -0.039 0.986 2.202
H -0.998 1.828 1.168
H 1.210 2.356 -0.703
H 0.977 1.007 -1.838

Rotational constants (GHz): 1.875, 0.703, 0.644

C=C(C)NC(=O)NO, C4H8N2O2

16
C=C(C)NC(=O)NO C4H8N2O2
C -0.618 1.879 0.859
C 0.263 1.044 0.303
C 1.670 1.434 -0.031
N -0.002 -0.294 -0.039
C -1.192 -0.941 0.048
O -2.244 -0.486 0.440
N -1.133 -2.307 -0.308
O -0.041 -2.647 -1.148
H -0.296 2.885 1.079
H -1.626 1.582 1.087
H 1.853 2.466 0.253
H 1.858 1.331 -1.101
H 2.385 0.799 0.495
H 0.733 -0.815 -0.484
H -1.992 -2.562 -0.779
H 0.381 -3.368 -0.673

Rotational constants (GHz): 3.476, 1.412, 1.017

N/C(O)=C/C(=O)COc1ccccc1, C10H11NO3

25
N/C(O)=C/C(=O)COc1ccccc1 C10H11NO3
N -3.657 -0.824 -0.762
C -2.480 -0.980 -1.390
O -2.418 -2.027 -2.173
C -1.410 -0.106 -1.251
C -0.236 -0.384 -1.974
O -0.102 -1.366 -2.746
C 0.952 0.552 -1.871
O 0.901 1.454 -0.787
C 1.189 0.960 0.454
C 1.209 1.903 1.482
C 1.490 1.506 2.779
C 1.755 0.168 3.066
C 1.730 -0.763 2.038
C 1.445 -0.380 0.728
H -4.332 -1.563 -0.824
H -3.748 -0.138 -0.039
H -1.482 -1.988 -2.581
H -1.474 0.749 -0.601
H 1.865 -0.046 -1.858
H 0.965 1.168 -2.769
H 1.008 2.937 1.239
H 1.506 2.243 3.569
H 1.978 -0.140 4.077
H 1.931 -1.805 2.245
H 1.417 -1.129 -0.049

Rotational constants (GHz): 1.203, 0.391, 0.356

N/C(O)=C\C(=O)COc1ccccc1, C10H11NO3

25
N/C(O)=C\C(=O)COc1ccccc1 C10H11NO3
N 3.172 2.052 0.464
C 2.030 2.148 -0.208
O 2.169 2.744 -1.403
C 0.820 1.688 0.260
C 0.737 1.031 1.518
O 1.688 0.844 2.293
C -0.629 0.542 1.979
O -1.589 0.398 0.951
C -1.447 -0.672 0.115
C -2.449 -0.821 -0.844
C -2.396 -1.874 -1.742
C -1.346 -2.789 -1.696
C -0.353 -2.633 -0.741
C -0.391 -1.577 0.169
H 3.115 1.594 1.368
H 4.025 2.366 0.043
H 1.313 2.759 -1.838
H -0.066 1.805 -0.344
H -1.038 1.289 2.658
H -0.493 -0.387 2.535
H -3.259 -0.105 -0.861
H -3.179 -1.984 -2.479
H -1.306 -3.611 -2.396
H 0.469 -3.333 -0.695
H 0.404 -1.473 0.893

Rotational constants (GHz): 1.151, 0.400, 0.363

NS(=O)(=O)[C@@H]1CSCO1, C3H7NO3S2

16
NS(=O)(=O)[C@@H]1CSCO1 C3H7NO3S2
N -0.968 -0.397 -2.293
S -0.237 0.683 -1.320
O 1.167 0.546 -1.532
O -0.915 1.926 -1.489
C -0.562 0.128 0.364
C 0.175 1.050 1.352
S 1.004 -0.069 2.505
C 1.125 -1.256 1.153
O -0.128 -1.205 0.487
H -0.615 -1.336 -2.183
H -1.975 -0.331 -2.283
H -1.643 0.149 0.499
H 0.904 1.672 0.837
H -0.521 1.683 1.893
H 1.928 -0.981 0.471
H 1.259 -2.262 1.538

Rotational constants (GHz): 2.697, 0.846, 0.769

CC[C@@H]1N[C@H]1S(C)(=O)=O, C5H11NO2S

20
CC[C@@H]1N[C@H]1S(C)(=O)=O C5H11NO2S
C -3.121 0.653 -0.474
C -2.072 -0.405 -0.159
C -0.750 0.225 0.168
N 0.080 0.633 -0.975
C 0.517 -0.477 -0.127
S 1.846 -0.196 0.993
C 3.279 -0.462 -0.001
O 1.810 -1.208 2.006
O 1.808 1.196 1.349
H -2.804 1.259 -1.321
H -4.078 0.197 -0.720
H -3.273 1.315 0.379
H -1.939 -1.067 -1.016
H -2.390 -1.020 0.684
H -0.726 0.888 1.025
H 0.605 1.462 -0.710
H 0.518 -1.465 -0.567
H 3.299 -1.499 -0.324
H 4.132 -0.249 0.639
H 3.258 0.220 -0.847

Rotational constants (GHz): 3.302, 0.758, 0.731